**Enthalpies of isomers (computed, gas phase, 298.15 K)**

C4H7ClF2OS (±1.7 kJ/mol)

isomer	relative enthalpy (kJ/mol)
C[S@@](=O)[C@@H](Cl)CC(F)F	0.0
C[S@@](=O)C[C@H](Cl)C(F)F	3.1

C4H8FNO4 (±1.9 kJ/mol)

isomer	relative enthalpy (kJ/mol)
CO[C@@]1(F)O[C@@H](O)O[C@H]1N	0.0
CO[C@@](O)(CF)C[N+](=O)[O-]	292.3
O=[N+]([O-])COCOCCF	346.2

C6H7F3O2 (±2 kJ/mol)

isomer	relative enthalpy (kJ/mol)
COC(=O)/C(C)=C/C(F)(F)F	0.0
C=CCOC(=O)CC(F)(F)F	8.9
O=C[C@@H]1CO[C@@H](C(F)(F)F)C1	26.0
OC/C=C/C=C\OC(F)(F)F	96.3
COCC(=C=O)CC(F)(F)F	101.1
C=CO[C@@H](O)/C=C/C(F)(F)F	111.6
OC[C@@H]1C=C(OC(F)(F)F)C1	129.2
COC=C=CCOC(F)(F)F	198.2

C6H12O5S2 (±2 kJ/mol)

isomer	relative enthalpy (kJ/mol)
CS(=O)(=O)C[C@@H](CC=O)S(C)(=O)=O	0.0
C[S@@](=O)CC(=O)C[C@@H](O)S(C)(=O)=O	26.3
C[S@@](=O)[C@H](O)CC(=O)CS(C)(=O)=O	26.4

C17H15N5 (±1.3 kJ/mol)

isomer	relative enthalpy (kJ/mol)
C[C@@H](c1ccc2ccncc2c1)c1nc2c([nH]1)N[C@@H](C#N)C2	0.0
C[C@@H](c1ccc2ccncc2c1)c1nc2c([nH]1)N[C@H](C#N)C2	0.1

C4H8Cl2N2 (±1.5 kJ/mol)

isomer	relative enthalpy (kJ/mol)
CN[C@@H]1[C@H](Cl)[N@@]1CCl	0.0
ClN1CCN(Cl)CC1	79.3

C13H11F2NO (±1.1 kJ/mol)

isomer	relative enthalpy (kJ/mol)
N#Cc1ccc([C@@H]2CC[C@H](C(F)F)C2=O)cc1	0.0
N#Cc1ccc([C@@H]2CC[C@@H](C(F)F)C2=O)cc1	0.4

C10H15F3N2O (±1.1 kJ/mol)

isomer	relative enthalpy (kJ/mol)
NC[C@@]12C[C@@H](OC(F)(F)F)[C@@H]1[C@@H]1C[C@@H]1CN2	0.0
NC[C@@]12C[C@@H](OC(F)(F)F)[C@H]1[C@@H]1C[C@@H]1CN2	80.8